Effects of one substituent, calculated (gas phase, 298.15 K, ±2 kJ/mol)

**Bond dissociation enthalpy**

{"substituent": "dimethylamino", "molecule": "CSCCc1cccc(N(C)C)c1", "product": "CSCCc1c[c]cc(N(C)C)c1 + [H]", "bond_dissociation_enthalpy_kj_per_mol": 469}
{"substituent": "tert-butyl", "molecule": "CSCCc1cccc(C(C)(C)C)c1", "product": "CSCCc1c[c]cc(C(C)(C)C)c1 + [H]", "bond_dissociation_enthalpy_kj_per_mol": 469}
{"substituent": "amino", "molecule": "CSCCc1cccc(N)c1", "product": "CSCCc1c[c]cc(N)c1 + [H]", "bond_dissociation_enthalpy_kj_per_mol": 470}
{"substituent": "ethyl", "molecule": "CCc1cccc(CCSC)c1", "product": "CCc1c[c]cc(CCSC)c1 + [H]", "bond_dissociation_enthalpy_kj_per_mol": 470}
{"substituent": "cyclopropyl", "molecule": "CSCCc1cccc(C2CC2)c1", "product": "CSCCc1c[c]cc(C2CC2)c1 + [H]", "bond_dissociation_enthalpy_kj_per_mol": 470}
{"substituent": "methyl", "molecule": "CSCCc1cccc(C)c1", "product": "CSCCc1c[c]cc(C)c1 + [H]", "bond_dissociation_enthalpy_kj_per_mol": 470}
{"substituent": "acetamido", "molecule": "CSCCc1cccc(NC(C)=O)c1", "product": "CSCCc1c[c]cc(NC(C)=O)c1 + [H]", "bond_dissociation_enthalpy_kj_per_mol": 471}
{"substituent": "methylthio", "molecule": "CSCCc1cccc(SC)c1", "product": "CSCCc1c[c]cc(SC)c1 + [H]", "bond_dissociation_enthalpy_kj_per_mol": 471}
{"substituent": "methoxy", "molecule": "COc1cccc(CCSC)c1", "product": "COc1c[c]cc(CCSC)c1 + [H]", "bond_dissociation_enthalpy_kj_per_mol": 471}
{"substituent": "H", "molecule": "CSCCc1ccccc1", "product": "CSCCc1c[c]ccc1 + [H]", "bond_dissociation_enthalpy_kj_per_mol": 471}
{"substituent": "vinyl", "molecule": "C=Cc1cccc(CCSC)c1", "product": "C=Cc1c[c]cc(CCSC)c1 + [H]", "bond_dissociation_enthalpy_kj_per_mol": 471}
{"substituent": "hydroxy", "molecule": "CSCCc1cccc(O)c1", "product": "CSCCc1c[c]cc(O)c1 + [H]", "bond_dissociation_enthalpy_kj_per_mol": 471}
{"substituent": "acetyl", "molecule": "CSCCc1cccc(C(C)=O)c1", "product": "CSCCc1c[c]cc(C(C)=O)c1 + [H]", "bond_dissociation_enthalpy_kj_per_mol": 471}
{"substituent": "mercapto", "molecule": "CSCCc1cccc(S)c1", "product": "CSCCc1c[c]cc(S)c1 + [H]", "bond_dissociation_enthalpy_kj_per_mol": 471}
{"substituent": "hydroxymethyl", "molecule": "CSCCc1cccc(CO)c1", "product": "CSCCc1c[c]cc(CO)c1 + [H]", "bond_dissociation_enthalpy_kj_per_mol": 471}
{"substituent": "carbamoyl", "molecule": "CSCCc1cccc(C(N)=O)c1", "product": "CSCCc1c[c]cc(C(N)=O)c1 + [H]", "bond_dissociation_enthalpy_kj_per_mol": 472}
{"substituent": "acetoxy", "molecule": "CSCCc1cccc(OC(C)=O)c1", "product": "CSCCc1c[c]cc(OC(C)=O)c1 + [H]", "bond_dissociation_enthalpy_kj_per_mol": 472}
{"substituent": "formyl", "molecule": "CSCCc1cccc(C=O)c1", "product": "CSCCc1c[c]cc(C=O)c1 + [H]", "bond_dissociation_enthalpy_kj_per_mol": 472}
{"substituent": "methylsulfonyl", "molecule": "CSCCc1cccc(S(C)(=O)=O)c1", "product": "CSCCc1c[c]cc(S(C)(=O)=O)c1 + [H]", "bond_dissociation_enthalpy_kj_per_mol": 473}
{"substituent": "trifluoromethyl", "molecule": "CSCCc1cccc(C(F)(F)F)c1", "product": "CSCCc1c[c]cc(C(F)(F)F)c1 + [H]", "bond_dissociation_enthalpy_kj_per_mol": 474}

{"substituent": "2-thienyl", "molecule": "O=C(Nc1ccco1)Nc1cccs1", "product": "O=C([N]c1ccco1)Nc1cccs1 + [H]", "bond_dissociation_enthalpy_kj_per_mol": 326}
{"substituent": "phenyl", "molecule": "O=C(Nc1ccccc1)Nc1ccco1", "product": "O=C([N]c1ccco1)Nc1ccccc1 + [H]", "bond_dissociation_enthalpy_kj_per_mol": 332}
{"substituent": "propargyl", "molecule": "C#CCNC(=O)Nc1ccco1", "product": "C#CCNC(=O)[N]c1ccco1 + [H]", "bond_dissociation_enthalpy_kj_per_mol": 336}
{"substituent": "H", "molecule": "NC(=O)Nc1ccco1", "product": "NC(=O)[N]c1ccco1 + [H]", "bond_dissociation_enthalpy_kj_per_mol": 338}
{"substituent": "cyclopropyl", "molecule": "O=C(Nc1ccco1)NC1CC1", "product": "O=C([N]c1ccco1)NC1CC1 + [H]", "bond_dissociation_enthalpy_kj_per_mol": 340}
{"substituent": "hydroxy", "molecule": "O=C(NO)Nc1ccco1", "product": "O=C([N]c1ccco1)NO + [H]", "bond_dissociation_enthalpy_kj_per_mol": 341}
{"substituent": "2-furyl", "molecule": "O=C(Nc1ccco1)Nc1ccco1", "product": "O=C([N]c1ccco1)Nc1ccco1 + [H]", "bond_dissociation_enthalpy_kj_per_mol": 347}
{"substituent": "mercapto", "molecule": "O=C(NS)Nc1ccco1", "product": "O=C([N]c1ccco1)NS + [H]", "bond_dissociation_enthalpy_kj_per_mol": 348}
{"substituent": "carboxy", "molecule": "O=C(O)NC(=O)Nc1ccco1", "product": "O=C(O)NC(=O)[N]c1ccco1 + [H]", "bond_dissociation_enthalpy_kj_per_mol": 349}
{"substituent": "methylsulfonyl", "molecule": "CS(=O)(=O)NC(=O)Nc1ccco1", "product": "CS(=O)(=O)NC(=O)[N]c1ccco1 + [H]", "bond_dissociation_enthalpy_kj_per_mol": 351}

**Condensation of the acid with methylamine with CN**

{"substituent": "methoxymethyl", "molecule": "COCNC(COC)C(=O)O", "product": "CNC(=O)C(COC)NCOC + O", "reaction_enthalpy_kj_per_mol": -44}
{"substituent": "cyanomethyl", "molecule": "COCNC(CC#N)C(=O)O", "product": "CNC(=O)C(CC#N)NCOC + O", "reaction_enthalpy_kj_per_mol": -44}
{"substituent": "aminomethyl", "molecule": "COCNC(CN)C(=O)O", "product": "CNC(=O)C(CN)NCOC + O", "reaction_enthalpy_kj_per_mol": -38}
{"substituent": "2-furyl", "molecule": "COCNC(C(=O)O)c1ccco1", "product": "CNC(=O)C(NCOC)c1ccco1 + O", "reaction_enthalpy_kj_per_mol": -37}
{"substituent": "4-cyanophenyl", "molecule": "COCNC(C(=O)O)c1ccc(C#N)cc1", "product": "CNC(=O)C(NCOC)c1ccc(C#N)cc1 + O", "reaction_enthalpy_kj_per_mol": -33}
{"substituent": "H", "molecule": "COCNCC(=O)O", "product": "CNC(=O)CNCOC + O", "reaction_enthalpy_kj_per_mol": -32}